Electron affinities of radicals (calculated, gas phase, 298.15 K, from a machine-learned potential, ±0.5 kcal/mol)

radical: anion; electron affinity (kcal/mol)
C[N]c1cc(N)on1: C[N-]c1cc(N)on1; 40.9
CNc1cc([NH])on1: CNc1cc([NH-])on1; 45.8